Isomers (calculated, isolated molecules, 298.15 K):

**C6H9N3O3 (±0.9 kJ/mol)**

isomer                               relative enthalpy (kJ/mol)
C=C[C@@H](N/C=C\[N+](=O)[O-])C(N)=O  0.0
C=C[C@@H](N/C=C/[N+](=O)[O-])C(N)=O  2.0

**C9H14O2 (±0.9 kJ/mol)**

isomer              relative enthalpy (kJ/mol)
COC/C=C/C=C/C=C/CO  0.0
COC/C=C/C=C\C=C\CO  5.5
COC/C=C/C=C/C=C\CO  6.2
COC/C=C/C=C\C=C/CO  11.9

**C8H13NO2 (±2 kJ/mol)**

isomer                                 relative enthalpy (kJ/mol)
CC(C)[C@@H]1C(=O)NC(=O)[C@H]1C         0.0
CC(=O)N[C@@H]1CCCCC1=O                 45.8
CC(=O)C[C@@H]1N[C@@H]1CC(C)=O          218.7
CN(C)CC(=O)/C=C\CC=O                   270.6
CC#CCNC(=O)CCOC                        294.5
O=[N+]([O-])[C@@H]1CCCC[C@H]2C[C@H]21  432.5